Computed bond strengths (gas phase, 298.15 K, some bonds left out, from a machine-learned potential, ±1.9 kJ/mol):

**COC(C)(O)C1CC1**

bond	radicals formed	bond dissociation enthalpy (kJ/mol)
C-H	COC(C)(O)C1[CH]C1 + [H]	456.1
C-H	COC(C)(O)[C]1CC1 + [H]	454.1
O-H	COC(C)([O])C1CC1 + [H]	449.5
C-H	[CH2]C(O)(OC)C1CC1 + [H]	431.5
C-O	CO[C](C)C1CC1 + [OH]	416.3
C-C	CO[C](C)O + [CH]1CC1	406.6
C-H	[CH2]OC(C)(O)C1CC1 + [H]	402.9
C-O	C[O] + C[C](O)C1CC1	372.8
C-C	CO[C](O)C1CC1 + [CH3]	371.2
C-O	[CH3] + CC([O])(O)C1CC1	350.1

**COC(C)(O)C1CO1**

bond	radicals formed	bond dissociation enthalpy (kJ/mol)
O-H	COC(C)([O])C1CO1 + [H]	455.1
C-H	COC(C)(O)[C]1CO1 + [H]	442.0
C-H	COC(C)(O)C1[CH]O1 + [H]	438.9
C-H	[CH2]C(O)(OC)C1CO1 + [H]	430.8
C-O	CO[C](C)C1CO1 + [OH]	420.9
C-H	[CH2]OC(C)(O)C1CO1 + [H]	403.0
C-C	CO[C](C)O + [CH]1CO1	396.9
C-C	CO[C](O)C1CO1 + [CH3]	369.1
C-O	C[O] + C[C](O)C1CO1	363.4
C-O	[CH3] + CC([O])(O)C1CO1	354.5

**COC(C)(O)CB(O)O**

bond	radicals formed	bond dissociation enthalpy (kJ/mol)
B-O	COC(C)(O)C[B]O + [OH]	631.3
O-H	COC(C)(O)CB([O])O + [H]	481.9
C-B	[CH2]C(C)(O)OC + O[B]O	454.5
O-H	COC(C)([O])CB(O)O + [H]	444.7
C-H	[CH2]C(O)(CB(O)O)OC + [H]	431.9
C-O	CO[C](C)CB(O)O + [OH]	422.4
C-H	[CH2]OC(C)(O)CB(O)O + [H]	405.7
C-H	COC(C)(O)[CH]B(O)O + [H]	405.3
C-C	CO[C](O)CB(O)O + [CH3]	380.9
C-O	C[O] + C[C](O)CB(O)O	378.6
C-C	CO[C](C)O + [CH2]B(O)O	364.0
C-O	[CH3] + CC([O])(O)CB(O)O	351.8

**COC(C)(O)CC(C)=O**

bond	radicals formed	bond dissociation enthalpy (kJ/mol)
O-H	COC(C)([O])CC(C)=O + [H]	458.2
C-H	[CH2]C(O)(CC(C)=O)OC + [H]	431.0
C-O	CO[C](C)CC(C)=O + [OH]	426.3
C-H	[CH2]C(=O)CC(C)(O)OC + [H]	403.5
C-H	[CH2]OC(C)(O)CC(C)=O + [H]	403.4
C-H	COC(C)(O)[CH]C(C)=O + [H]	400.9
C-C	CO[C](O)CC(C)=O + [CH3]	373.4
C-O	C[O] + C[C](O)CC(C)=O	373.0
C-C	[CH2]C(C)(O)OC + C[C]=O	366.2
C-C	COC(C)(O)C[C]=O + [CH3]	361.9
C-O	[CH3] + CC(=O)CC(C)([O])O	357.4
C-C	CO[C](C)O + [CH2]C(C)=O	354.1

**COC(C)(O)Cl**

bond	radicals formed	bond dissociation enthalpy (kJ/mol)
C-H	[CH2]C(O)(Cl)OC + [H]	432.3
C-H	[CH2]OC(C)(O)Cl + [H]	415.5
C-O	CO[C](C)Cl + [OH]	412.8
C-C	CO[C](O)Cl + [CH3]	376.7
C-O	C[O] + C[C](O)Cl	375.0
C-Cl	CO[C](C)O + [Cl]	355.4

**COC(C)(O)N(C)C**

bond	radicals formed	bond dissociation enthalpy (kJ/mol)
O-H	COC(C)([O])N(C)C + [H]	439.7
C-H	[CH2]C(O)(OC)N(C)C + [H]	431.4
C-O	CO[C](C)N(C)C + [OH]	417.2
C-H	[CH2]OC(C)(O)N(C)C + [H]	404.0
C-H	[CH2]N(C)C(C)(O)OC + [H]	389.9
C-O	C[O] + C[C](O)N(C)C	375.5
C-C	CO[C](O)N(C)C + [CH3]	364.5
C-O	[CH3] + CN(C)C(C)([O])O	347.3
C-N	CO[C](C)O + C[N]C	341.8
C-N	C[N]C(C)(O)OC + [CH3]	336.4

**COC(C)(O)NC(C)=O**

bond	radicals formed	bond dissociation enthalpy (kJ/mol)
O-H	COC(C)([O])NC(C)=O + [H]	477.0
N-H	COC(C)(O)[N]C(C)=O + [H]	459.0
C-H	[CH2]C(O)(NC(C)=O)OC + [H]	437.3
C-O	CO[C](C)NC(C)=O + [OH]	428.1
C-N	CO[C](C)O + CC([NH])=O	415.1
C-N	COC(C)([NH])O + C[C]=O	414.7
C-H	[CH2]C(=O)NC(C)(O)OC + [H]	412.2
C-H	[CH2]OC(C)(O)NC(C)=O + [H]	407.2
C-C	COC(C)(O)N[C]=O + [CH3]	375.5
C-C	CO[C](O)NC(C)=O + [CH3]	368.8
C-O	[CH3] + CC(=O)NC(C)([O])O	366.4
C-O	C[O] + C[C](O)NC(C)=O	364.8

**COC(C)(O)OC**

bond	radicals formed	bond dissociation enthalpy (kJ/mol)
O-H	COC(C)([O])OC + [H]	467.3
C-H	[CH2]C(O)(OC)OC + [H]	435.7
C-O	CO[C](C)OC + [OH]	432.0
C-H	[CH2]OC(C)(O)OC + [H]	405.2
C-O	C[O] + CO[C](C)O	389.3
C-C	CO[C](O)OC + [CH3]	378.0
C-O	[CH3] + COC(C)([O])O	370.2